Tautomeric equilibria (computed, gas phase, 298.15 K, ±0.6 kcal/mol)

| tautomer A | tautomer B | ΔH (A to B) (kcal/mol) | ΔG (A to B) (kcal/mol) | B at equilibrium (%) |
| --- | --- | --- | --- | --- |
| COc1ccc(C2C=CC(C(N)=O)C=C2)cc1 | COc1ccc(C2C=CC(=C(N)O)C=C2)cc1 | 14.4 | 14.3 | <1 |
| COc1ccc(C2C=CC(C(N)=O)C=C2)cc1 | COc1ccc(C2C=CC(C(=N)O)C=C2)cc1 | 11.5 | 12.0 | <1 |
| N#Cc1ccc(C2C=CC(CC(=O)O)C=C2)cc1 | N#Cc1ccc(C2C=CC(C=C(O)O)C=C2)cc1 | 24.4 | 24.7 | <1 |
| NC(=O)C1C=CC(C(F)(F)F)C=C1 | N=C(O)C1C=CC(C(F)(F)F)C=C1 | 13.2 | 13.5 | <1 |
| NC(=O)C1C=CC(C(F)(F)F)C=C1 | NC(O)=C1C=CC(C(F)(F)F)C=C1 | 14.0 | 13.9 | <1 |
| O=C(O)C1C=CC(C(=O)O)C=C1 | O=C(O)C1C=CC(=C(O)O)C=C1 | 15.2 | 13.9 | <1 |
| O=C(O)C1C=CC(C(=O)O)C=C1 | OC(O)=c1ccc(=C(O)O)cc1 | 28.3 | 26.6 | <1 |
| O=C(O)C1C=CC(Cc2ccccc2)C=C1 | OC(O)=C1C=CC(Cc2ccccc2)C=C1 | 15.2 | 14.1 | <1 |
| O=C(O)C1C=CC(S)C=C1 | OC(O)=C1C=CC(S)C=C1 | 14.0 | 13.6 | <1 |